# Reaction energies (calculated, gas phase, 298.15 K, machine-learned potential, ±0.6 kcal/mol)

reaction: type | heat of reaction (kcal/mol)
- C=CCCC(=O)SC + [H][H] ⇌ CCCCC(=O)SC: hydrogenation of the C=C bond | -30.4
- C=CCCC(=O)SC + BrBr ⇌ CSC(=O)CCC(Br)CBr: addition of bromine to the C=C bond | -29.7
- C=CCCC(=O)SC + O ⇌ CSC(=O)CCC(C)O: addition of water to the C=C bond | -13.3
- C=CCCC(=O)SC + O ⇌ CSC(=O)CCCCO: addition of water to the C=C bond | -10.7
- C=CCCC(=O)SC + Br ⇌ CSC(=O)CCC(C)Br: addition of hydrogen bromide to the C=C bond | -20.6
- C=CCCC(=O)SC + C ⇌ C=CCCC + CSC=O: exchange of groups with methane | 10.0
- C=CCCC(=O)SC + C ⇌ C=CC + CCC(=O)SC: exchange of groups with methane | 2.4
- C=CCCC(=O)SC + Cl ⇌ CSC(=O)CCCCCl: addition of hydrogen chloride to the C=C bond | -15.3
- C=CCCSC(=O)CB(O)O + C ⇌ C=CCC + CSC(=O)CB(O)O: exchange of groups with methane | 3.7
- C=CCCSC(=O)CB(O)O + OO ⇌ C=CCCS(=O)C(=O)CB(O)O + O: oxidation of the sulfur atom with hydrogen peroxide | -43.4
- C=CCCSC(=O)CB(O)O + C ⇌ C=CCCSC(C)=O + CB(O)O: exchange of groups with methane | 6.1
- C=CCCSC(=O)CB(O)O + Cl ⇌ O=C(CB(O)O)SCCCCCl: addition of hydrogen chloride to the C=C bond | -14.5
- C=CCCSC(=O)CB(O)O + O ⇌ CC(O)CCSC(=O)CB(O)O: addition of water to the C=C bond | -14.0
- C=CCCSC(=O)CB(O)O + C=CC=C ⇌ O=C(CB(O)O)SCCC1CC=CCC1: Diels-Alder reaction with 1,3-butadiene | -39.6
- C=CCCSC(=O)CB(O)O + O ⇌ O=C(CB(O)O)SCCCCO: addition of water to the C=C bond | -7.4
- C=CCCSC(=O)CB(O)O + [H][H] ⇌ CCCCSC(=O)CB(O)O: hydrogenation of the C=C bond | -30.4